Reaction energies, calculated (gas phase, 298.15 K, ±0.8 kcal/mol):

| reaction | type | reaction enthalpy (kcal/mol) |
| --- | --- | --- |
| acetic acid (CC(=O)O) + CC(C)(N)CS(C)(=O)=O -> CC(=O)NC(C)(C)CS(C)(=O)=O + water (O) | reverse of the hydrolysis of the C(=O)-N bond | -4.5 |
| CC(=O)NC(C)(CCl)CS(C)(=O)=O + hydrogen chloride (Cl) -> CC(=O)NC(C)(C)CS(C)(=O)=O + chlorine (ClCl) | reverse of the chlorination of a saturated carbon | 27.2 |
| CC(C)(CS(C)(=O)=O)NC(=O)CCl + hydrogen chloride (Cl) -> CC(=O)NC(C)(C)CS(C)(=O)=O + chlorine (ClCl) | reverse of the chlorination of a saturated carbon | 26.4 |
| ethane (CC) + CC(=O)NC(C)CS(C)(=O)=O -> CC(=O)NC(C)(C)CS(C)(=O)=O + methane (C) | reverse of the exchange of groups with methane | -4.3 |
| CC(=O)Nc1nc(C2(Cl)CC2)co1 + hydrogen chloride (Cl) -> CC(=O)Nc1nc(C2CC2)co1 + chlorine (ClCl) | reverse of the chlorination of a saturated carbon | 26.1 |
| ethane (CC) + O=CNc1nc(C2CC2)co1 -> CC(=O)Nc1nc(C2CC2)co1 + methane (C) | reverse of the exchange of groups with methane | -10.7 |
| acetic acid (CC(=O)O) + Nc1nc(C2CC2)co1 -> CC(=O)Nc1nc(C2CC2)co1 + water (O) | reverse of the hydrolysis of the C(=O)-N bond | 1.1 |
| CCCc1coc(NC(C)=O)n1 -> CC(=O)Nc1nc(C2CC2)co1 + hydrogen ([H][H]) | reverse of the opening of the three-membered ring with hydrogen | 35.4 |
| NC(=O)c1ccc2cc(N)oc2c1Cl + hydrogen chloride (Cl) -> NC(=O)c1ccc2cc(N)oc2c1 + chlorine (ClCl) | reverse of the chlorination of the aromatic ring | 25.2 |
| ammonia (N) + Nc1cc2ccc(C(=O)O)cc2o1 -> NC(=O)c1ccc2cc(N)oc2c1 + water (O) | reverse of the hydrolysis of the C(=O)-N bond | 0.5 |
| Cc1ccc2cc(N)oc2c1 + formamide (NC=O) -> NC(=O)c1ccc2cc(N)oc2c1 + methane (C) | reverse of the exchange of groups with methane | -9.7 |
| NC(=O)c1cc2oc(N)cc2cc1[N+](=O)[O-] + water (O) -> NC(=O)c1ccc2cc(N)oc2c1 + nitric acid (O[N+](=O)[O-]) | reverse of the nitration of the aromatic ring with nitric acid | 24.8 |